## Heats of reaction (computed, gas phase, 298.15 K, machine-learned potential, ±0.02 eV)

| reaction | ΔH (eV) | ΔG (eV) | log10 K |
| --- | --- | --- | --- |
| CC(=NO)C1CC1 + chlorine (ClCl) → CC(=NO)C1(Cl)CC1 + hydrogen chloride (Cl) | -1.214 | -1.203 | 20.3 |
| CC(=NO)C1CC1 + hydrogen ([H][H]) → CCCC(C)=NO | -1.555 | -1.236 | 20.9 |
| CC(=NO)C1CC1 + hydrogen ([H][H]) → CC(=NO)C(C)C | -1.600 | -1.268 | 21.4 |
| CC(=NO)C1CC1 + methane (C) → methylcyclopropane (CC1CC1) + CC=NO | 0.338 | 0.248 | -4.2 |
| CC(=NO)C1CC1 + hydrogen ([H][H]) → CC(NO)C1CC1 | -0.524 | -0.146 | 2.5 |
| CC(=NO)C1CC1 + chlorine (ClCl) → CC(=NO)C1CC1Cl + hydrogen chloride (Cl) | -1.162 | -1.165 | 19.7 |
| CC(=NO)C1CCC1 + hydrogen ([H][H]) → CC(NO)C1CCC1 | -0.532 | -0.149 | 2.5 |
| CC(=NO)C1CCC1 + chlorine (ClCl) → ON=C(CCl)C1CCC1 + hydrogen chloride (Cl) | -1.120 | -1.083 | 18.3 |
| CC(=NO)C1CCC1 + chlorine (ClCl) → CC(=NO)C1CC(Cl)C1 + hydrogen chloride (Cl) | -1.392 | -1.373 | 23.2 |
| CC(=NO)C1CCC1 + hydrogen ([H][H]) → CCC(C)C(C)=NO | -1.539 | -1.231 | 20.8 |
| CC(=NO)C1CCC1 + hydrogen ([H][H]) → CCCCC(C)=NO | -1.483 | -1.189 | 20.1 |
| CC(=NO)C1CCC1 + methane (C) → methylcyclobutane (CC1CCC1) + CC=NO | 0.312 | 0.227 | -3.8 |